**Reaction energies, calculated (gas phase, 298.15 K, ±3 kJ/mol)**

reaction: ΔH (kJ/mol) | Gibbs energy of reaction (kJ/mol)
ClC1NCCCS1 + hydrogen peroxide (OO) -> O=S1CCCNC1Cl + water (O): -214 | -208
ClC1NCCCS1 + chlorine (ClCl) -> ClC1CCNC(Cl)S1 + hydrogen chloride (Cl): -112 | -110
ClC1NCCCS1 + chlorine (ClCl) -> ClC1CCSC(Cl)N1 + hydrogen chloride (Cl): -116 | -114
ClC1NCCCS1 + water (O) -> OC1NCCCS1 + hydrogen chloride (Cl): 12 | 15
ClCCOc1nnn[nH]1 -> C=COc1nnn[nH]1 + hydrogen chloride (Cl): 60 | 13
ClCCOc1nnn[nH]1 + methane (C) -> CCOc1nnn[nH]1 + chloromethane (CCl): 10 | 2
ClCCOc1nnn[nH]1 + water (O) -> OCCOc1nnn[nH]1 + hydrogen chloride (Cl): 16 | 20
ClCCOc1nnn[nH]1 + chlorine (ClCl) -> ClC(Cl)COc1nnn[nH]1 + hydrogen chloride (Cl): -109 | -106
ClCCOc1nnn[nH]1 + chlorine (ClCl) -> ClCC(Cl)Oc1nnn[nH]1 + hydrogen chloride (Cl): -119 | -116
ClCCOc1nnn[nH]1 + methane (C) -> chloroethane (CCCl) + COc1nnn[nH]1: 16 | 6
ClCNc1cc(Cl)c(Br)c(Cl)c1Cl + nitric acid (O[N+](=O)[O-]) -> O=[N+]([O-])c1c(Cl)c(Br)c(Cl)c(Cl)c1NCCl + water (O): -71 | -63
ClCNc1cc(Cl)c(Br)c(Cl)c1Cl + water (O) -> OCNc1cc(Cl)c(Br)c(Cl)c1Cl + hydrogen chloride (Cl): 14 | 15
ClCNc1cc(Cl)c(Br)c(Cl)c1Cl + hydrogen chloride (Cl) -> ClCNc1cc(Cl)c(Cl)c(Cl)c1Cl + hydrogen bromide (Br): 5 | 4
ClCNc1cc(Cl)c(Br)c(Cl)c1Cl + chlorine (ClCl) -> Clc1cc(NC(Cl)Cl)c(Cl)c(Cl)c1Br + hydrogen chloride (Cl): -103 | -100
ClCNc1cc(Cl)c(Br)c(Cl)c1Cl + chlorine (ClCl) -> ClCNc1c(Cl)c(Cl)c(Br)c(Cl)c1Cl + hydrogen chloride (Cl): -91 | -88
ClCOC1CCCC1 + chlorine (ClCl) -> ClCOC1CCCC1Cl + hydrogen chloride (Cl): -126 | -123
ClCOC1CCCC1 + chlorine (ClCl) -> ClC(Cl)OC1CCCC1 + hydrogen chloride (Cl): -119 | -116
ClCOC1CCCC1 + water (O) -> OCOC1CCCC1 + hydrogen chloride (Cl): 6 | 9